**Vibrations, calculated (gas phase, harmonic)**

Cc1nn[nH]c1C[C@H](O)c1ncc(/C=N/O)s1, C9H11N5O2S:

Frequencies (harmonic, cm-1): 24, 29, 40, 55, 77, 89, 134, 141, 167, 203, 229, 240, 281, 326, 371, 384, 396, 416, 427, 436, 476, 537, 583, 609, 619, 642, 678, 696, 727, 735, 739, 811, 860, 870, 920, 946, 978, 997, 1006, 1033, 1066, 1096, 1104, 1148, 1195, 1199, 1230, 1248, 1263, 1277, 1290, 1314, 1323, 1354, 1359, 1398, 1420, 1431, 1447, 1477, 1487, 1501, 1513, 1518, 1573, 1648, 1671, 3007, 3046, 3052, 3099, 3114, 3133, 3138, 3230, 3653, 3702, 3837
Zero-point energy: 553 kJ/mol
Entropy at 298.15 K (vibrations below 60 cm^-1 counted as 60): 543.9 J/(mol K)
Rotational constants (GHz): 0.663, 0.282, 0.235

Cc1nn[nH]c1C[C@H](O)c1ncc(/C=N\O)s1, C9H11N5O2S:

Frequencies (harmonic, cm-1): 18, 38, 41, 51, 65, 83, 117, 133, 179, 205, 243, 251, 281, 321, 338, 386, 402, 412, 423, 475, 517, 530, 609, 629, 651, 660, 681, 699, 743, 751, 764, 830, 852, 868, 901, 908, 943, 990, 1030, 1043, 1067, 1105, 1106, 1167, 1192, 1211, 1229, 1250, 1264, 1294, 1298, 1318, 1338, 1343, 1375, 1380, 1385, 1420, 1448, 1471, 1488, 1490, 1504, 1518, 1549, 1645, 1684, 3016, 3038, 3046, 3091, 3112, 3137, 3188, 3225, 3637, 3695, 3839
Zero-point energy: 554 kJ/mol
Entropy at 298.15 K (vibrations below 60 cm^-1 counted as 60): 546.6 J/(mol K)
Rotational constants (GHz): 1.023, 0.188, 0.161

CC(C)(C)c1ccncc1Cl, C9H12ClN:

Frequencies (harmonic, cm-1): 78, 111, 182, 202, 228, 234, 277, 313, 327, 361, 374, 402, 420, 456, 509, 551, 595, 696, 762, 766, 850, 865, 944, 952, 954, 965, 994, 1044, 1057, 1064, 1114, 1163, 1207, 1226, 1246, 1267, 1299, 1321, 1402, 1402, 1427, 1434, 1487, 1496, 1499, 1508, 1515, 1518, 1534, 1575, 1628, 3033, 3037, 3040, 3105, 3106, 3113, 3116, 3153, 3155, 3179, 3184, 3230
Zero-point energy: 504 kJ/mol
Entropy at 298.15 K (vibrations below 60 cm^-1 counted as 60): 419.0 J/(mol K)
Rotational constants (GHz): 1.245, 0.932, 0.604